Conformers, computed (gas phase, atoms numbered as in the SMILES, hydrogens last, ±0.004 eV):

N#CCCC(=O)/C=C(/O)CC(=O)O

conformer: shape | ΔE (eV)
1: C2-C3-C4-C5 -179°; C3-C4-C5-O6 3°; C4-C5-C7-C8 -177°; C7-C8-O9-H19 -177°; C7-C8-C10-C11 173°; hydrogen bond O9-H···O12 1.72 Å | 0.000
2: C2-C3-C4-C5 -69°; C3-C4-C5-O6 -13°; C4-C5-C7-C8 -175°; C7-C8-O9-H19 -176°; C7-C8-C10-C11 170°; hydrogen bond O9-H···O12 1.72 Å | 0.023
3: C2-C3-C4-C5 70°; C3-C4-C5-O6 13°; C4-C5-C7-C8 -179°; C7-C8-O9-H19 -179°; C7-C8-C10-C11 179°; hydrogen bond O9-H···O12 1.72 Å | 0.023
4: C2-C3-C4-C5 69°; C3-C4-C5-O6 13°; C4-C5-C7-C8 -163°; C7-C8-O9-H19 172°; C7-C8-C10-C11 -97°; hydrogen bond O13-H···O6 1.80 Å | 0.109

N#CCCC(=O)/C=C(\O)CC(=O)O

1: C2-C3-C4-C5 180°; C3-C4-C5-O6 -2°; C4-C5-C7-C8 179°; C7-C8-O9-H19 -1°; C7-C8-C10-C11 105°; hydrogen bond O9-H···O6 1.68 Å | 0.000
2: C2-C3-C4-C5 -179°; C3-C4-C5-O6 2°; C4-C5-C7-C8 -179°; C7-C8-O9-H19 1°; C7-C8-C10-C11 -120°; hydrogen bond O9-H···O6 1.67 Å | 0.011
3: C2-C3-C4-C5 -69°; C3-C4-C5-O6 -19°; C4-C5-C7-C8 177°; C7-C8-O9-H19 -1°; C7-C8-C10-C11 105°; hydrogen bond O9-H···O6 1.67 Å | 0.026
4: C2-C3-C4-C5 70°; C3-C4-C5-O6 18°; C4-C5-C7-C8 -180°; C7-C8-O9-H19 0°; C7-C8-C10-C11 -4°; hydrogen bond O9-H···O6 1.65 Å | 0.037
5: C2-C3-C4-C5 180°; C3-C4-C5-O6 -2°; C4-C5-C7-C8 -179°; C7-C8-O9-H19 0°; C7-C8-C10-C11 -57°; hydrogen bond O9-H···O6 1.66 Å | 0.039

N#CCCC(=O)/C=C(/O)Cc1ccccc1

1: C2-C3-C4-C5 179°; C3-C4-C5-O6 0°; C4-C5-C7-C8 175°; C7-C8-O9-H22 170°; C7-C8-C10-C11 -143° | 0.000
2: C2-C3-C4-C5 179°; C3-C4-C5-O6 -2°; C4-C5-C7-C8 177°; C7-C8-O9-H22 178°; C7-C8-C10-C11 -170° | 0.000
3: C2-C3-C4-C5 -69°; C3-C4-C5-O6 -19°; C4-C5-C7-C8 -170°; C7-C8-O9-H22 -167°; C7-C8-C10-C11 134° | 0.023
4: C2-C3-C4-C5 -60°; C3-C4-C5-O6 -46°; C4-C5-C7-C8 -154°; C7-C8-O9-H22 -165°; C7-C8-C10-C11 130° | 0.024
5: C2-C3-C4-C5 72°; C3-C4-C5-O6 11°; C4-C5-C7-C8 -175°; C7-C8-O9-H22 -175°; C7-C8-C10-C11 157° | 0.034

N#CCCC(=O)/C=C(\O)Cc1ccccc1

1: C2-C3-C4-C5 180°; C3-C4-C5-O6 0°; C4-C5-C7-C8 180°; C7-C8-O9-H22 0°; C7-C8-C10-C11 0°; hydrogen bond O9-H···O6 1.67 Å | 0.000
2: C2-C3-C4-C5 71°; C3-C4-C5-O6 16°; C4-C5-C7-C8 -178°; C7-C8-O9-H22 0°; C7-C8-C10-C11 1°; hydrogen bond O9-H···O6 1.66 Å | 0.030
3: C2-C3-C4-C5 179°; C3-C4-C5-O6 -2°; C4-C5-C7-C8 180°; C7-C8-O9-H22 1°; C7-C8-C10-C11 -107°; hydrogen bond O9-H···O6 1.66 Å | 0.040
4: C2-C3-C4-C5 -66°; C3-C4-C5-O6 -85°; C4-C5-C7-C8 -172°; C7-C8-O9-H22 1°; C7-C8-C10-C11 -103°; hydrogen bond O9-H···O6 1.66 Å | 0.061

N#CCCC(=O)/C=C(/O)S

1: C2-C3-C4-C5 179°; C3-C4-C5-O6 0°; C4-C5-C7-C8 179°; C7-C8-O9-H16 180°; C7-C8-S10-H17 0° | 0.000
2: C2-C3-C4-C5 -180°; C3-C4-C5-O6 1°; C4-C5-C7-C8 -179°; C7-C8-O9-H16 0°; C7-C8-S10-H17 0° | 0.023
3: C2-C3-C4-C5 -70°; C3-C4-C5-O6 -17°; C4-C5-C7-C8 179°; C7-C8-O9-H16 -179°; C7-C8-S10-H17 1° | 0.028

N#CCCC(=O)/C=C(/O)[SiH3]

1: C2-C3-C4-C5 180°; C3-C4-C5-O6 0°; C4-C5-C7-C8 180°; C7-C8-O9-H16 180° | 0.000
2: C2-C3-C4-C5 -70°; C3-C4-C5-O6 -17°; C4-C5-C7-C8 179°; C7-C8-O9-H16 -180° | 0.030
3: C2-C3-C4-C5 -179°; C3-C4-C5-O6 0°; C4-C5-C7-C8 -179°; C7-C8-O9-H16 0° | 0.090